Calculated enthalpies of isomers (gas phase, 298.15 K):

C7H10FN (±0.19 kcal/mol):

| isomer | enthalpy above the lowest of these (kcal/mol) |
| --- | --- |
| C#C[C@H]1CCC[C@H](F)N1 | 0.0 |
| C#C[C@H]1CCC[C@@H](F)N1 | 4.3 |

C5H7NO (±0.17 kcal/mol):

| isomer | enthalpy above the lowest of these (kcal/mol) |
| --- | --- |
| C#C/C=C/[C@H](N)O | 0.0 |
| C#C/C=C\[C@H](N)O | 0.2 |

C10H9NO3 (±0.6 kcal/mol):

| isomer | enthalpy above the lowest of these (kcal/mol) |
| --- | --- |
| CC(=O)C(=O)c1ccccc1C(N)=O | 0.0 |
| COC(=O)c1coc2c(N)cccc12 | 7.8 |
| COC(=O)c1cc(CO)ccc1C#N | 16.2 |
| C=Cc1cccc(C(=O)O)c1/C=N/O | 47.2 |

C9H15BO2 (±0.2 kcal/mol):

| isomer | enthalpy above the lowest of these (kcal/mol) |
| --- | --- |
| OB(O)/C(=C/C1CCC1)C1CC1 | 0.0 |
| OB(O)/C(=C\C1CCC1)C1CC1 | 0.6 |

C6H10BrN3 (±0.5 kcal/mol):

| isomer | enthalpy above the lowest of these (kcal/mol) |
| --- | --- |
| N#C[C@]1(Br)CCC[C@H]1NN | 0.0 |
| [N-]=[N+]=N[C@H]1CCC[C@H](Br)C1 | 1.2 |

C9H13N3O3S (±0.3 kcal/mol):

| isomer | enthalpy above the lowest of these (kcal/mol) |
| --- | --- |
| O=C(Oc1ncns1)[C@H]1CCCC[C@H]1NO | 0.0 |
| O=C(Oc1ncns1)[C@H]1CCCC[C@@H]1NO | 1.7 |

C6H11O2P (±0.19 kcal/mol):

| isomer | enthalpy above the lowest of these (kcal/mol) |
| --- | --- |
| CP(C)/C=C/OCC=O | 0.0 |
| CP(C)/C=C\OCC=O | 3.1 |

C8H9NO2 (±0.5 kcal/mol):

| isomer | enthalpy above the lowest of these (kcal/mol) |
| --- | --- |
| Cc1cccnc1CC(=O)O | 0.0 |
| CC(=O)Oc1ncccc1C | 7.0 |
| CC(=O)c1ccc(C(C)=O)[nH]1 | 8.7 |
| CC(=O)Cc1ccc(C=O)[nH]1 | 18.4 |
| CC(=O)c1cccnc1CO | 21.0 |